**Bond dissociation enthalpies, computed (isolated molecules, 298.15 K, ±0.5 kcal/mol)**

CC(C)(C)C(=O)C1CO1:

bond	radicals formed	bond dissociation enthalpy (kcal/mol)
C-C	[CH3] + C[C](C)C(=O)C1CO1	78.0
C-C	C[C](C)C + O=[C]C1CO1	80.6
C-C	CC(C)(C)[C]=O + [CH]1CO1	85.8
C-H	CC(C)(C)C(=O)[C]1CO1 + [H]	95.8
C-H	[CH2]C(C)(C)C(=O)C1CO1 + [H]	101.2
C-H	CC(C)(C)C(=O)C1[CH]O1 + [H]	104.3

CC(=O)Oc1cc(C(C)C)no1:

bond	radicals formed	bond dissociation enthalpy (kcal/mol)
C-O	C[C]=O + CC(C)c1cc([O])on1	64.7
C-C	C[CH]c1cc(OC(C)=O)on1 + [CH3]	79.7
C-H	C[C](C)c1cc(OC(C)=O)on1 + [H]	87.9
C-C	[CH3] + CC(C)c1cc(O[C]=O)on1	96.3
C-H	[CH2]C(=O)Oc1cc(C(C)C)no1 + [H]	98.2
C-H	[CH2]C(C)c1cc(OC(C)=O)on1 + [H]	102.2
C-O	CC([O])=O + CC(C)c1c[c]on1	105.1
C-C	CC(=O)Oc1c[c]no1 + C[CH]C	107.5
C-H	CC(=O)Oc1[c]c(C(C)C)no1 + [H]	121.6

NC(=O)C1CCN(C(F)(F)F)C(=O)C1:

bond	radicals formed	bond dissociation enthalpy (kcal/mol)
C-C	N[C]=O + O=C1C[CH]CCN1C(F)(F)F	86.2
C-H	NC(=O)[C]1CCN(C(F)(F)F)C(=O)C1 + [H]	93.0
C-H	NC(=O)C1[CH]C(=O)N(C(F)(F)F)CC1 + [H]	93.4
C-H	NC(=O)C1C[CH]N(C(F)(F)F)C(=O)C1 + [H]	93.7
C-N	NC(=O)C1CC[N]C(=O)C1 + F[C](F)F	98.2
C-N	[NH2] + O=[C]C1CCN(C(F)(F)F)C(=O)C1	100.0
C-H	NC(=O)C1[CH]CN(C(F)(F)F)C(=O)C1 + [H]	100.9
N-H	[NH]C(=O)C1CCN(C(F)(F)F)C(=O)C1 + [H]	112.8
C-F	NC(=O)C1CCN([C](F)F)C(=O)C1 + [F]	124.4

CN(C)c1cccc(NCN)c1:

bond	radicals formed	bond dissociation enthalpy (kcal/mol)
C-N	CN(C)c1cccc([NH])c1 + [CH2]N	69.1
C-N	[CH3] + C[N]c1cccc(NCN)c1	69.3
C-N	[CH2]Nc1cccc(N(C)C)c1 + [NH2]	80.0
N-H	CN(C)c1cccc([N]CN)c1 + [H]	88.6
C-H	[CH2]N(C)c1cccc(NCN)c1 + [H]	89.8
C-H	CN(C)c1cccc(N[CH]N)c1 + [H]	91.0
C-N	C[N]C + NCNc1c[c]ccc1	94.3
C-N	CN(C)c1c[c]ccc1 + [NH]CN	100.1
N-H	CN(C)c1cccc(NC[NH])c1 + [H]	101.1
C-H	CN(C)c1[c]c(NCN)ccc1 + [H]	110.6
C-H	CN(C)c1c[c]cc(NCN)c1 + [H]	112.0
C-H	CN(C)c1[c]ccc(NCN)c1 + [H]	112.3
C-H	CN(C)c1cc[c]c(NCN)c1 + [H]	113.3

O=C(CF)CF:

bond	radicals formed	bond dissociation enthalpy (kcal/mol)
C-C	O=[C]CF + [CH2]F	82.6
C-H	O=C([CH]F)CF + [H]	90.1
C-F	[CH2]C(=O)CF + [F]	101.3

NC(C1CCCCCCN1)S(N)(=O)=O:

bond	radicals formed	bond dissociation enthalpy (kcal/mol)
C-S	N[CH]C1CCCCCCN1 + N[S](=O)=O	68.7
N-S	NC(C1CCCCCCN1)[S](=O)=O + [NH2]	71.8
C-C	N[CH]S(N)(=O)=O + [CH]1CCCCCCN1	73.9
C-N	[NH2] + NS(=O)(=O)[CH]C1CCCCCCN1	86.8
C-H	NC([C]1CCCCCCN1)S(N)(=O)=O + [H]	87.2
C-H	N[C](C1CCCCCCN1)S(N)(=O)=O + [H]	88.7
C-H	NC(C1CCCCC[CH]N1)S(N)(=O)=O + [H]	90.8
N-H	NC(C1CCCCCC[N]1)S(N)(=O)=O + [H]	91.7
C-H	NC(C1CCC[CH]CCN1)S(N)(=O)=O + [H]	94.4
C-H	NC(C1CCCC[CH]CN1)S(N)(=O)=O + [H]	95.7
C-H	NC(C1CC[CH]CCCN1)S(N)(=O)=O + [H]	96.1
C-H	NC(C1C[CH]CCCCN1)S(N)(=O)=O + [H]	96.7
C-H	NC(C1[CH]CCCCCN1)S(N)(=O)=O + [H]	97.7
N-H	[NH]C(C1CCCCCCN1)S(N)(=O)=O + [H]	100.8
N-H	[NH]S(=O)(=O)C(N)C1CCCCCCN1 + [H]	105.9

FCCCBr:

bond	radicals formed	bond dissociation enthalpy (kcal/mol)
C-Br	[CH2]CCF + [Br]	71.4
C-C	[CH2]F + [CH2]CBr	90.1
C-C	[CH2]CF + [CH2]Br	90.9
C-H	FC[CH]CBr + [H]	98.0
C-H	FCC[CH]Br + [H]	99.3
C-H	F[CH]CCBr + [H]	100.2
C-F	[F] + [CH2]CCBr	113.4